Geometry and vibrations of COC(=O)c1cccc2cc(C(F)(F)F)[nH]c12, C11H8F3NO2, calculated (gas phase, Å, at the energy minimum)

Harmonic vibrations (cm^-1): 16, 55, 85, 86, 107, 160, 169, 181, 220, 267, 270, 305, 351, 376, 395, 450, 488, 511, 542, 579, 585, 598, 636, 639, 714, 749, 757, 767, 806, 817, 842, 877, 940, 949, 966, 988, 1062, 1079, 1104, 1170, 1173, 1186, 1205, 1211, 1222, 1240, 1276, 1322, 1336, 1378, 1405, 1459, 1480, 1484, 1497, 1508, 1535, 1615, 1639, 1663, 1748, 3068, 3151, 3184, 3189, 3205, 3220, 3270, 3628
Zero-point energy: 467.5 kJ/mol
Entropy at 298.15 K (vibrations below 60 cm^-1 counted as 60): 502.5 J/(mol K)
Rotational constants (GHz): 0.790, 0.291, 0.221

25
COC(=O)c1cccc2cc(C(F)(F)F)[nH]c12 C11H8F3NO2
F -4.112 1.202 -0.327
C 0.121 -2.261 1.626
C -2.065 -0.840 1.621
O 2.638 0.563 -1.682
H -1.194 1.435 -0.497
H 2.409 1.534 -3.503
N -1.277 0.654 0.133
F -4.517 0.571 1.698
H 2.995 2.548 -2.174
C 1.398 0.722 -1.212
C 1.000 -0.315 -0.246
C -3.592 1.105 0.905
H 2.808 -1.439 -0.289
C -0.731 -1.214 1.260
H 2.052 -3.131 1.338
H 4.070 1.311 -2.884
C -2.348 0.293 0.914
C 1.820 -1.367 0.139
H -2.729 -1.336 2.306
H -0.202 -3.009 2.337
F -3.371 2.360 1.321
O 0.672 1.635 -1.552
C -0.278 -0.254 0.327
C 1.385 -2.327 1.064
C 3.048 1.561 -2.624